Isomers of C5H6BrFO, calculated (isolated molecules, 298.15 K, from a machine-learned potential, ±0.18 kcal/mol)

isomer: ΔH relative to the lowest isomer listed (kcal/mol)
C=C[C@H](Br)O/C=C/F: 1.2
C=C[C@H](Br)O/C=C\F: 0.0